# Bond dissociation enthalpy by substituent (calculated, isolated molecules, 298.15 K, from a machine-learned potential, ±0.4 kcal/mol)

| substituent | molecule | product | bond dissociation enthalpy (kcal/mol) |
| --- | --- | --- | --- |
| formyl | CC(CC=O)OO | CC([CH]C=O)OO + [H] | 91.6 |
| tert-butyl | CC(CC(C)(C)C)OO | CC([CH]C(C)(C)C)OO + [H] | 99.1 |
| ethyl | CCCC(C)OO | CC[CH]C(C)OO + [H] | 99.5 |
| nitro | CC(C[N+](=O)[O-])OO | CC([CH][N+](=O)[O-])OO + [H] | 101.8 |
| H | CC(C)OO | [CH2]C(C)OO + [H] | 102.7 |

| substituent | molecule | product | bond dissociation enthalpy (kcal/mol) |
| --- | --- | --- | --- |
| dimethylphosphino | CC(=N)P(C)C | [CH3] + CP(C)[C]=N | 82.5 |
| H | CC=N | [CH3] + [CH]=N | 89.3 |
| hydroxymethyl | CC(=N)CO | [CH3] + N=[C]CO | 92.1 |
| chloro | CC(=N)Cl | [CH3] + N=[C]Cl | 93.8 |
| methoxy | COC(C)=N | CO[C]=N + [CH3] | 95.3 |